Bonds broken and formed (computed, gas phase, 298.15 K, bond dissociation enthalpies in kcal/mol, machine-learned potential, ±0.5 kcal/mol):

COC(=O)COc1cccc(Cl)c1 + S -> COC(=O)CS + Oc1cccc(Cl)c1
Broken: C-O in COC(=O)COc1cccc(Cl)c1 60.6, S-H in S 90.9
Formed: C-S in COC(=O)CS 69.0, O-H in Oc1cccc(Cl)c1 88.5
ΔH = 151.5 - 157.5 = -6.0 kcal/mol

O=[N+]([O-])c1ccc(S)nc1 + Br -> Sc1ccc(Br)cn1 + O=[NH+][O-]
Broken: C-N in O=[N+]([O-])c1ccc(S)nc1 73.0, Br-H in Br 87.2
Formed: C-Br in Sc1ccc(Br)cn1 82.3, N-H in O=[NH+][O-] 70.4
ΔH = 160.2 - 152.7 = 7.5 kcal/mol

C=CC(=O)CC + ClCl -> CCC(=O)C=CCl + Cl
Broken: C-H in C=CC(=O)CC 110.4, Cl-Cl in ClCl 57.8
Formed: C-Cl in CCC(=O)C=CCl 94.3, H-Cl in Cl 103.0
ΔH = 168.2 - 197.3 = -29.1 kcal/mol